Computed dissociation curves (isolated molecules, molecules kept rigid in the shapes that they have in contact, zero with the same shapes far apart, ±0.1 kcal/mol)

**CNC(=O)NF and S (hydrogen sulfide), O···S**

distance (Å),energy (kcal/mol)
3.07,-1.7
3.27,-3.6
3.47,-4.0
3.67,-3.8
3.87,-3.3
4.17,-2.5
4.47,-1.9
4.97,-1.2
5.47,-0.7
6.47,-0.3
7.47,-0.2
9.47,-0.1

**c1ccoc1 (furan) and O=CC=O (glyoxal), O···C**

distance (Å),energy (kcal/mol)
2.39,-1.8
2.59,-4.0
2.79,-4.4
2.99,-4.2
3.19,-3.6
3.49,-2.8
3.79,-2.0
4.29,-1.2
4.79,-0.8
5.79,-0.3
6.79,-0.2
8.79,0.0

**ClCOCBr and CC(C)=O (acetone), Cl···C**

distance (Å),energy (kcal/mol)
3.04,-3.1
3.24,-4.7
3.44,-5.1
3.64,-4.9
3.84,-4.4
4.14,-3.5
4.44,-2.7
4.94,-1.7
5.44,-1.1
6.44,-0.5
7.44,-0.3
9.44,-0.1